# Geometry and vibrations, calculated (isolated molecules, Å, at the energy minimum)

## N[C@@H]1C[C@@H](/C=C/[C@@H]2CCCOC2)C[C@H]([C@H](O)S(N)(=O)=O)C1, C14H26N2O4S

47
N[C@@H]1C[C@@H](/C=C/[C@@H]2CCCOC2)C[C@H]([C@H](O)S(N)(=O)=O)C1 C14H26N2O4S
C -0.774 0.108 0.372
H -2.595 -2.070 2.373
H 0.147 -0.556 -1.463
H 5.515 4.409 1.362
H -2.646 -5.076 -1.788
H -1.789 0.298 2.274
H 3.328 1.774 2.577
H -2.517 -3.440 0.322
C -1.774 -2.665 0.502
C -2.365 -1.595 1.413
H 3.826 0.773 1.203
H -0.520 -0.913 2.248
H -1.554 -1.637 -2.862
C -0.203 -0.989 -0.523
C 2.433 2.353 0.684
C 3.018 3.068 -0.533
C -2.142 -1.746 -1.947
O 4.808 2.520 1.342
N -2.407 -4.406 -2.505
H 4.635 4.474 -0.828
O -2.877 -0.584 -1.778
H -4.009 -0.362 1.431
H -0.953 -3.133 1.053
H -0.155 1.968 1.358
H -0.594 -2.960 -1.235
C -1.342 -0.491 1.663
H 0.671 -1.419 -0.024
H -4.255 -1.767 0.625
O -4.247 -3.220 -1.292
H 1.906 0.484 -0.336
H 1.883 3.087 1.281
H -3.244 -0.606 -0.861
S -3.339 -3.045 -2.392
C 4.554 3.911 1.259
N -3.579 -1.033 0.807
C 1.492 1.253 0.310
H 2.219 3.403 -1.193
C -1.180 -2.141 -0.814
H 3.267 5.143 0.049
C 0.222 1.178 0.713
H 3.628 2.358 -1.094
C 3.602 1.793 1.516
H -1.594 0.594 -0.163
H 3.925 4.219 2.102
H -2.479 -4.800 -3.432
O -3.827 -2.764 -3.703
C 3.881 4.249 -0.074

Vibrational wavenumbers, cm⁻¹: 23, 34, 41, 62, 78, 86, 106, 126, 142, 152, 168, 196, 223, 247, 260, 268, 282, 292, 311, 316, 348, 360, 380, 406, 409, 421, 443, 468, 483, 499, 515, 526, 581, 602, 642, 657, 682, 736, 775, 782, 807, 819, 851, 873, 884, 896, 904, 910, 925, 932, 948, 969, 972, 996, 1001, 1017, 1021, 1055, 1061, 1076, 1081, 1100, 1108, 1119, 1126, 1136, 1151, 1162, 1172, 1179, 1193, 1206, 1217, 1251, 1263, 1272, 1275, 1292, 1297, 1308, 1320, 1326, 1332, 1339, 1341, 1356, 1361, 1365, 1376, 1382, 1387, 1394, 1404, 1406, 1408, 1415, 1419, 1431, 1481, 1482, 1489, 1498, 1503, 1507, 1520, 1560, 1591, 1650, 1717, 2991, 2993, 2994, 3012, 3018, 3023, 3036, 3043, 3046, 3052, 3052, 3062, 3066, 3076, 3082, 3088, 3101, 3102, 3114, 3115, 3138, 3251, 3483, 3531, 3575, 3643
Zero-point energy: 11.184 eV
Entropy at 298.15 K (vibrations below 60 cm^-1 counted as 60): 625.7 J/(mol K)
Rotational constants (GHz): 0.711, 0.099, 0.095

## N[C@@H]1C[C@@H](/C=C\[C@@H]2CCCOC2)C[C@@H]([C@H](O)S(N)(=O)=O)C1, C14H26N2O4S

47
N[C@@H]1C[C@@H](/C=C\[C@@H]2CCCOC2)C[C@@H]([C@H](O)S(N)(=O)=O)C1 C14H26N2O4S
H -0.997 0.434 -2.804
C 0.502 -4.522 1.303
C -0.639 1.133 -2.044
H 0.713 -5.966 -0.282
C -0.719 2.172 0.696
H -1.485 1.471 1.042
H -0.289 -2.191 0.050
H -3.207 0.572 -1.833
H -3.673 1.759 -0.827
O -0.856 -4.697 -0.697
H 0.747 -4.259 -1.922
H -0.749 -0.296 -0.458
N 2.295 3.142 1.918
H 2.817 3.134 1.054
C 1.349 -3.439 0.646
H -0.312 -4.066 1.870
C -1.786 2.025 -1.583
O -1.526 3.751 2.375
C 0.541 -2.711 -0.432
H 0.932 0.798 1.013
H -1.808 4.322 1.655
H 2.867 3.368 2.720
N -2.883 1.185 -1.096
H 1.903 0.116 -1.962
O 0.976 4.781 0.558
H -0.766 -6.166 0.675
C 1.395 -1.747 -1.193
C -0.420 3.006 1.946
H 0.121 1.759 -2.522
H -2.200 3.534 -0.132
H 1.223 2.001 -0.239
C -0.091 -5.431 0.242
C -1.330 2.960 -0.463
H -2.091 2.649 -2.432
S 0.995 4.149 1.844
H -0.152 2.348 2.773
H 1.100 -5.113 2.000
C 0.006 0.360 -0.891
C 0.461 1.343 0.193
C 1.168 -0.444 -1.389
H 2.296 -2.173 -1.627
O 1.005 4.919 3.045
H 1.719 -2.725 1.383
C -0.062 -3.748 -1.380
H -0.712 -3.268 -2.110
H 2.226 -3.898 0.176
H -0.603 3.669 -0.860

Vibrational wavenumbers, cm⁻¹: 4, 10, 24, 45, 65, 81, 104, 114, 157, 170, 182, 188, 221, 223, 247, 254, 268, 294, 308, 318, 325, 350, 367, 379, 413, 423, 428, 449, 454, 471, 487, 509, 558, 561, 575, 617, 630, 646, 711, 725, 771, 830, 838, 856, 868, 870, 893, 897, 905, 933, 939, 952, 979, 992, 1006, 1022, 1040, 1050, 1059, 1071, 1085, 1096, 1108, 1122, 1126, 1133, 1147, 1153, 1168, 1180, 1190, 1202, 1212, 1238, 1247, 1258, 1267, 1282, 1297, 1302, 1306, 1316, 1322, 1330, 1343, 1348, 1364, 1373, 1384, 1386, 1389, 1398, 1400, 1404, 1412, 1420, 1422, 1428, 1449, 1481, 1484, 1485, 1493, 1498, 1501, 1512, 1590, 1657, 1706, 2963, 2976, 2978, 3012, 3014, 3017, 3022, 3037, 3038, 3055, 3062, 3076, 3079, 3087, 3088, 3090, 3100, 3103, 3109, 3112, 3135, 3495, 3534, 3581, 3649, 3818
Zero-point energy: 11.144 eV
Entropy at 298.15 K (vibrations below 60 cm^-1 counted as 60): 634.6 J/(mol K)
Rotational constants (GHz): 0.479, 0.124, 0.113

## N[C@@H]1C[C@@H](/C=N/O)[C@@H](CCCc2nc[nH]n2)C[C@H]1C(F)(F)F, C13H20F3N5O

42
N[C@@H]1C[C@@H](/C=N/O)[C@@H](CCCc2nc[nH]n2)C[C@H]1C(F)(F)F C13H20F3N5O
H 3.399 2.046 -2.208
C 0.424 0.277 2.360
H 0.451 2.125 1.269
H 0.203 0.790 -0.848
C -0.607 0.179 -0.437
F -0.223 2.857 3.657
H -0.607 0.727 -4.017
C -0.936 -2.085 0.628
C -1.290 0.999 0.652
H -1.923 -1.295 -3.322
C 3.045 -0.048 -2.129
H 0.657 -1.539 -0.600
H 2.029 -0.088 3.550
N 2.821 1.247 -2.395
C -1.600 -0.131 -1.559
H -0.319 -0.307 2.911
F -1.680 3.332 2.155
F -1.952 1.601 3.410
H -1.901 -3.710 2.908
N 2.031 -0.776 -2.548
H -2.463 -0.645 -1.128
H -1.622 -2.511 -0.102
C 0.063 -1.061 0.184
C -1.035 2.311 2.737
H -1.982 0.819 -1.943
H 3.936 -0.406 -1.644
H 1.476 -1.485 1.756
H 0.046 -0.815 -4.559
H 1.837 -0.047 0.805
N 1.626 1.399 -3.012
H 1.207 1.234 4.008
C -0.135 -0.196 -3.679
H -2.073 0.397 1.124
N -0.977 -2.499 1.832
H -0.563 -1.854 -2.380
C -1.070 -0.955 -2.733
H -1.777 1.865 0.204
N 1.537 0.725 3.200
C 1.028 -0.613 1.276
O -1.969 -3.485 1.978
C -0.297 1.467 1.720
C 1.183 0.155 -3.082

Vibrational wavenumbers, cm⁻¹: 18, 34, 40, 49, 57, 65, 82, 97, 118, 153, 159, 178, 234, 247, 255, 264, 289, 301, 315, 320, 354, 379, 386, 392, 424, 436, 444, 494, 521, 530, 546, 560, 577, 610, 660, 680, 690, 742, 757, 790, 821, 866, 871, 876, 885, 912, 918, 953, 964, 969, 984, 993, 997, 1023, 1043, 1057, 1088, 1092, 1096, 1105, 1124, 1126, 1142, 1152, 1169, 1191, 1192, 1214, 1250, 1252, 1270, 1278, 1288, 1291, 1292, 1319, 1324, 1331, 1354, 1358, 1360, 1371, 1380, 1393, 1396, 1404, 1414, 1417, 1445, 1446, 1477, 1485, 1486, 1493, 1495, 1504, 1507, 1565, 1665, 1700, 3018, 3022, 3027, 3033, 3037, 3038, 3044, 3050, 3056, 3062, 3081, 3085, 3096, 3104, 3111, 3268, 3506, 3596, 3677, 3844
Zero-point energy: 9.412 eV
Entropy at 298.15 K (vibrations below 60 cm^-1 counted as 60): 629.5 J/(mol K)
Rotational constants (GHz): 0.352, 0.193, 0.163

## N[C@@H]1C[C@@H](/C=N/O)[C@H](CCCc2nc[nH]n2)C[C@@H]1C(F)(F)F, C13H20F3N5O

42
N[C@@H]1C[C@@H](/C=N/O)[C@H](CCCc2nc[nH]n2)C[C@@H]1C(F)(F)F C13H20F3N5O
C 0.386 -0.649 -2.626
C -0.570 0.419 0.228
C 0.499 0.471 1.333
H 3.022 -1.936 -1.037
H -0.129 -1.263 2.442
H 2.716 0.119 1.488
H -1.623 -0.218 4.008
H -0.357 1.839 4.237
H -1.907 2.204 3.915
C -0.232 1.242 -1.028
F -3.816 2.020 2.669
H -1.786 2.033 0.979
C 1.467 -1.248 -3.455
H 0.169 -1.346 -1.819
C -2.337 0.257 2.047
C 1.804 -0.175 0.970
N 1.483 -1.182 -4.775
H 4.175 -2.796 -3.988
C 0.785 0.707 -2.037
H 0.859 1.428 -2.854
C 3.247 -2.252 -3.982
H 0.783 -0.109 3.397
F -4.090 0.110 3.624
H -1.172 1.397 -1.567
N 2.630 -1.828 -5.090
C -1.895 0.966 0.774
C -3.718 0.695 2.475
H 0.088 2.236 -0.699
H 0.695 1.524 1.554
H 1.775 0.631 -1.596
N 2.546 -1.907 -2.922
H -2.665 0.855 0.009
F -4.639 0.371 1.558
H -2.446 -0.812 1.843
H -0.504 -0.540 -3.246
H 2.899 -1.940 -6.050
N 1.830 -1.086 0.084
N -1.073 1.790 3.523
C 0.008 -0.195 2.630
C -1.293 0.390 3.159
H -0.722 -0.629 -0.047
O 3.110 -1.593 -0.128

Vibrational wavenumbers, cm⁻¹: 27, 42, 51, 61, 79, 96, 110, 121, 140, 153, 164, 175, 207, 246, 261, 270, 273, 282, 320, 341, 355, 363, 384, 395, 425, 439, 480, 520, 534, 546, 558, 591, 669, 678, 696, 705, 719, 740, 748, 784, 806, 850, 866, 872, 888, 899, 927, 937, 954, 978, 994, 997, 1007, 1034, 1052, 1058, 1079, 1082, 1098, 1105, 1111, 1121, 1142, 1155, 1172, 1180, 1205, 1221, 1229, 1255, 1278, 1286, 1294, 1300, 1304, 1316, 1322, 1331, 1338, 1358, 1366, 1375, 1380, 1397, 1399, 1405, 1413, 1420, 1444, 1471, 1482, 1488, 1494, 1497, 1502, 1508, 1527, 1572, 1665, 1712, 2999, 3006, 3024, 3027, 3038, 3041, 3044, 3051, 3051, 3066, 3071, 3099, 3101, 3121, 3134, 3271, 3508, 3547, 3594, 3682
Zero-point energy: 9.432 eV
Entropy at 298.15 K (vibrations below 60 cm^-1 counted as 60): 617.9 J/(mol K)
Rotational constants (GHz): 0.622, 0.119, 0.108

## N[C@@H]1C[C@@H](/C=N\O)[C@@H](CCCc2nc[nH]n2)C[C@@H]1C(F)(F)F, C13H20F3N5O

42
N[C@@H]1C[C@@H](/C=N\O)[C@@H](CCCc2nc[nH]n2)C[C@@H]1C(F)(F)F C13H20F3N5O
O -1.748 0.632 -3.170
C 2.364 -3.104 0.456
H -2.203 -2.686 -0.424
H -2.557 5.064 1.604
H -2.145 1.232 -3.804
H 0.352 0.531 -1.596
C 0.038 0.664 0.502
H -1.516 -1.728 0.873
H 0.767 -4.412 -1.345
N -1.122 3.693 2.122
N 0.319 4.365 0.513
H 2.085 0.784 1.190
N -1.640 4.713 1.397
H 0.608 1.964 2.863
C 0.184 -0.169 -0.774
F 3.374 -2.392 0.974
F 2.144 -4.131 1.292
C -2.306 -0.084 -1.151
C 1.287 1.456 0.868
H -0.835 -4.243 -1.565
H -0.972 5.891 -0.249
H -0.294 -3.776 0.759
H -0.953 -1.383 -2.108
N 0.015 -3.737 -1.355
C -0.773 5.095 0.448
H 1.482 -1.591 -1.729
C 1.020 2.465 1.986
C 0.061 3.520 1.556
C -1.316 -2.118 -0.128
H -2.984 -0.057 -0.305
H 0.970 -1.814 1.264
N -2.661 0.689 -2.102
C -0.123 -3.070 -0.061
H 2.289 -0.610 -0.513
F 2.815 -3.634 -0.692
C -1.095 -0.966 -1.111
H 1.956 2.941 2.281
C 1.131 -2.252 0.276
H 1.652 1.993 -0.010
C 1.366 -1.140 -0.743
H -0.789 1.363 0.356
H -0.246 0.039 1.355

Vibrational wavenumbers, cm⁻¹: 17, 21, 33, 44, 51, 55, 62, 102, 140, 147, 174, 188, 199, 206, 227, 272, 285, 299, 322, 325, 358, 375, 393, 410, 421, 475, 490, 519, 537, 550, 573, 585, 624, 668, 673, 680, 708, 724, 744, 792, 811, 854, 871, 877, 888, 898, 911, 920, 933, 940, 982, 994, 997, 1019, 1043, 1052, 1069, 1082, 1095, 1103, 1116, 1136, 1138, 1146, 1172, 1178, 1190, 1221, 1239, 1245, 1268, 1289, 1291, 1302, 1309, 1312, 1336, 1339, 1346, 1352, 1358, 1361, 1371, 1382, 1390, 1401, 1412, 1413, 1423, 1442, 1479, 1485, 1491, 1494, 1500, 1503, 1511, 1566, 1667, 1704, 2998, 3018, 3029, 3037, 3049, 3053, 3053, 3062, 3066, 3072, 3083, 3088, 3106, 3116, 3156, 3268, 3510, 3597, 3682, 3846
Zero-point energy: 9.421 eV
Entropy at 298.15 K (vibrations below 60 cm^-1 counted as 60): 631.4 J/(mol K)
Rotational constants (GHz): 0.416, 0.154, 0.125

## N[C@@H]1C[C@@H](C[C@@H]2CCCC[C@H]3COCN[C@@H]3N2)C[C@@H]1C(=O)O, C16H29N3O3

51
N[C@@H]1C[C@@H](C[C@@H]2CCCC[C@H]3COCN[C@@H]3N2)C[C@@H]1C(=O)O C16H29N3O3
C -1.336 1.752 -3.262
H -0.316 -1.846 -0.697
C -2.275 0.620 -2.856
H -1.733 2.704 -2.899
H 1.297 -2.414 4.069
H 1.359 -0.071 -1.012
N -0.496 -1.055 -1.303
H -2.020 -1.377 3.248
H -2.173 -1.573 0.611
H -1.213 0.885 4.096
H 1.386 3.146 4.717
H -3.246 0.816 -3.316
C 2.875 -1.567 -2.541
C -0.028 0.610 2.312
H -0.553 -1.169 5.149
C 0.804 -0.632 -1.787
C 0.129 1.635 -2.825
H 1.024 0.742 2.067
C -0.125 -0.955 4.165
C 0.766 0.257 -3.038
H 0.247 1.934 -1.782
C -1.694 -0.601 0.783
O 0.771 2.663 4.151
H -3.269 -0.347 -1.241
N 1.257 -1.405 4.025
H -2.880 1.332 -0.908
O 1.391 1.056 5.576
H 2.763 1.025 -2.759
C -2.494 0.415 -1.364
H -1.353 1.813 -4.354
N 1.564 -1.853 -2.031
H 0.698 2.374 -3.399
C -0.551 -0.747 1.779
C -0.208 0.536 3.840
H -0.809 -2.614 2.918
C 2.209 0.437 -3.506
H 1.054 -2.412 -2.708
H 0.280 -1.267 1.299
C -1.267 -0.043 -0.570
H 3.433 -1.031 -1.765
H 3.386 -2.494 -2.785
H 2.234 0.980 -4.449
H -0.572 1.456 1.893
H 1.812 -1.042 4.789
H 0.229 -0.292 -3.817
O 2.869 -0.793 -3.729
H -0.625 0.823 -0.378
H -2.462 0.049 1.215
H -1.920 -0.321 -3.277
C 0.738 1.399 4.623
C -0.960 -1.540 3.034

Vibrational wavenumbers, cm⁻¹: 15, 30, 34, 51, 60, 96, 107, 134, 156, 180, 201, 211, 228, 263, 273, 279, 302, 341, 350, 354, 369, 375, 388, 405, 415, 446, 465, 475, 510, 513, 551, 576, 584, 640, 654, 670, 702, 740, 773, 794, 815, 833, 840, 846, 856, 877, 894, 910, 931, 944, 963, 967, 976, 981, 991, 1005, 1012, 1052, 1057, 1062, 1077, 1088, 1096, 1116, 1125, 1134, 1137, 1145, 1156, 1168, 1176, 1178, 1201, 1205, 1214, 1223, 1230, 1242, 1256, 1259, 1282, 1289, 1293, 1306, 1310, 1320, 1326, 1328, 1331, 1347, 1351, 1362, 1366, 1378, 1380, 1386, 1392, 1394, 1398, 1401, 1403, 1410, 1417, 1421, 1422, 1478, 1480, 1488, 1490, 1491, 1495, 1498, 1499, 1508, 1512, 1514, 1652, 1804, 2896, 2961, 2999, 3006, 3007, 3010, 3012, 3013, 3024, 3029, 3034, 3037, 3039, 3042, 3052, 3054, 3059, 3066, 3076, 3090, 3090, 3100, 3118, 3136, 3495, 3506, 3515, 3593, 3768
Zero-point energy: 12.503 eV
Entropy at 298.15 K (vibrations below 60 cm^-1 counted as 60): 615.6 J/(mol K)
Rotational constants (GHz): 0.414, 0.140, 0.129